Interaction energies, computed (isolated molecules, molecules kept rigid in the shapes that they have in contact, zero with the same shapes far apart, ±0.1 kcal/mol)

CC/C(C)=N/O and CC#N, H···N

distance (Å): interaction energy (kcal/mol)
1.64: -2.5
1.84: -6.2
2.04: -7.0
2.24: -6.5
2.44: -5.6
2.74: -4.3
3.04: -3.2
3.54: -1.9
4.04: -1.2
5.04: -0.5
6.04: -0.2
8.04: -0.1

CO[SiH2][C@@H]1CO1 and c1ccoc1, C···C

3.09: -1.9
3.29: -3.4
3.49: -3.8
3.69: -3.6
3.89: -3.2
4.19: -2.5
4.49: -1.9
4.99: -1.2
5.49: -0.7
6.49: -0.3
7.49: -0.1
9.49: 0.0

C=CC(C)=O and CC#N, C···C

2.90: -2.7
3.10: -5.2
3.30: -5.7
3.50: -5.4
3.70: -4.8
4.00: -3.8
4.30: -3.0
4.80: -2.0
5.30: -1.4
6.30: -0.7
7.30: -0.4
9.30: -0.2